Conformers of CC(C)(C)CNc1cccc(C(C)(C)C)c1 (computed, isolated molecules, atoms numbered as in the SMILES, hydrogens last, machine-learned potential, ±0.1 kcal/mol):

conformer  shape                                                                      relative energy (kcal/mol)
1          C1-C2-C5-N6 60°; C2-C5-N6-C7 113°; C5-N6-C7-C8 157°; C10-C11-C12-C13 -1°   0.00
2          C1-C2-C5-N6 179°; C2-C5-N6-C7 176°; C5-N6-C7-C8 -165°; C10-C11-C12-C13 1°  0.10
3          C1-C2-C5-N6 179°; C2-C5-N6-C7 178°; C5-N6-C7-C8 16°; C10-C11-C12-C13 180°  0.12
4          C1-C2-C5-N6 -63°; C2-C5-N6-C7 86°; C5-N6-C7-C8 -163°; C10-C11-C12-C13 0°   0.43
5          C1-C2-C5-N6 59°; C2-C5-N6-C7 88°; C5-N6-C7-C8 19°; C10-C11-C12-C13 60°     0.64